Computed conformers (isolated molecules, atoms numbered as in the SMILES, hydrogens last, ±0.4 kJ/mol):

O=C(O[C@@H]1SCOC[C@@H]1C(F)F)[C@@H]1CC[C@H]2CCCCC[C@H]21

| conformer | shape | ΔE (kJ/mol) |
| --- | --- | --- |
| 1 | O1-C2-O3-C4 -4°; C2-O3-C4-S5 -138°; C8-C9-C10-F11 -49°; O1-C2-C13-C14 28°; O3 on C4 axial; C10 on C9 equatorial | 0.0 |
| 2 | O1-C2-O3-C4 -1°; C2-O3-C4-S5 -161°; C8-C9-C10-F11 49°; O1-C2-C13-C14 21°; O3 on C4 equatorial; C10 on C9 axial | 3.6 |
| 3 | O1-C2-O3-C4 -3°; C2-O3-C4-S5 -85°; C8-C9-C10-F11 -171°; O1-C2-C13-C14 97°; O3 on C4 axial; C10 on C9 equatorial | 6.5 |
| 4 | O1-C2-O3-C4 -3°; C2-O3-C4-S5 -141°; C8-C9-C10-F11 -49°; O1-C2-C13-C14 -42°; O3 on C4 axial; C10 on C9 equatorial | 7.8 |
| 5 | O1-C2-O3-C4 -6°; C2-O3-C4-S5 -85°; C8-C9-C10-F11 -171°; O1-C2-C13-C14 104°; O3 on C4 axial; C10 on C9 equatorial | 10.6 |

c1cc2[nH]nnc2c(CCC[C@@]23NCS[C@H]2CCCS3)n1

| conformer | shape | ΔE (kJ/mol) |
| --- | --- | --- |
| 1 | C7-C8-C9-C10 -70°; C8-C9-C10-C11 -61°; C9-C10-C11-C12 -92°; C10-C11-C12-N13 57°; C11 on C12 axial; N13 on C12 equatorial; S15 on C16 equatorial | 0.0 |
| 2 | C7-C8-C9-C10 -157°; C8-C9-C10-C11 57°; C9-C10-C11-C12 61°; C10-C11-C12-N13 43°; C11 on C12 axial; N13 on C12 equatorial; S15 on C16 equatorial | 1.9 |
| 3 | C7-C8-C9-C10 -88°; C8-C9-C10-C11 168°; C9-C10-C11-C12 63°; C10-C11-C12-N13 39°; C11 on C12 axial; N13 on C12 equatorial; S15 on C16 equatorial | 9.2 |
| 4 | C7-C8-C9-C10 83°; C8-C9-C10-C11 167°; C9-C10-C11-C12 66°; C10-C11-C12-N13 40°; C11 on C12 axial; N13 on C12 equatorial; S15 on C16 equatorial | 10.0 |
| 5 | C7-C8-C9-C10 -155°; C8-C9-C10-C11 64°; C9-C10-C11-C12 -177°; C10-C11-C12-N13 51° | 10.0 |

CO[C@@]12CC[C@@H]1[C@H](C(C)=O)CS2

| conformer | shape | ΔE (kJ/mol) |
| --- | --- | --- |
| 1 | C1-O2-C3-C4 -163°; C6-C7-C8-C9 65° | 0.0 |
| 2 | C1-O2-C3-C4 70°; C6-C7-C8-C9 60° | 1.0 |
| 3 | C1-O2-C3-C4 68°; C6-C7-C8-C9 65° | 2.8 |
| 4 | C1-O2-C3-C4 -162°; C6-C7-C8-C9 -174° | 2.8 |
| 5 | C1-O2-C3-C4 69°; C6-C7-C8-C9 -174° | 3.9 |

CO[C@@]12CC[C@H]1[C@H](C(C)=O)CS2

| conformer | shape | ΔE (kJ/mol) |
| --- | --- | --- |
| 1 | C1-O2-C3-C4 82°; C6-C7-C8-C9 86° | 0.0 |
| 2 | C1-O2-C3-C4 81°; C6-C7-C8-C9 169° | 3.3 |
| 3 | C1-O2-C3-C4 81°; C6-C7-C8-C9 -68° | 8.2 |